Computed conformers (isolated molecules, atoms numbered as in the SMILES, hydrogens last, ±0.4 kJ/mol):

**CN(C)[C@@H]1CCC[C@H](Br)O1**

conformer: shape | ΔE (kJ/mol)
- 1: C1-N2-C4-C5 -170°; N2 on C4 equatorial; Br9 on C8 equatorial | 0.00
- 2: C1-N2-C4-C5 -56°; N2 on C4 equatorial; Br9 on C8 equatorial | 11.94
- 3: C1-N2-C4-C5 68° | 20.05
- 4: C1-N2-C4-C5 -175° | 22.87
- 5: C1-N2-C4-C5 -46° | 23.31

**CN(C)[C@@H]1CCC[C@H](C(C)(C)C)O1**

- 1: C1-N2-C4-C5 64°; C7-C8-C9-C10 59°; N2 on C4 equatorial; C9 on C8 equatorial | 0.00
- 2: C1-N2-C4-C5 -56°; C7-C8-C9-C10 59°; N2 on C4 equatorial; C9 on C8 equatorial | 9.74
- 3: C1-N2-C4-C5 -72°; C7-C8-C9-C10 58°; N2 on C4 equatorial; C9 on C8 equatorial | 13.27
- 4: C1-N2-C4-C5 -175°; C7-C8-C9-C10 54° | 19.23
- 5: C1-N2-C4-C5 -179°; C7-C8-C9-C10 -178° | 28.48

**CN(C)[C@@H]1CCC[C@@H](C2CC2)O1**

- 1: C1-N2-C4-C5 -171°; C7-C8-C9-C10 -63°; N2 on C4 equatorial; C9 on C8 axial | 0.00
- 2: C1-N2-C4-C5 -177°; C7-C8-C9-C10 159° | 2.84
- 3: C1-N2-C4-C5 61°; C7-C8-C9-C10 152° | 5.57
- 4: C1-N2-C4-C5 -178°; C7-C8-C9-C10 46° | 6.17
- 5: C1-N2-C4-C5 56°; C7-C8-C9-C10 -64°; N2 on C4 equatorial; C9 on C8 axial | 12.79

**CN(C)[C@@H]1CCC[C@H](C2CC2)O1**

- 1: C1-N2-C4-C5 -170°; C7-C8-C9-C10 -155°; N2 on C4 equatorial; C9 on C8 equatorial | 0.00
- 2: C1-N2-C4-C5 -170°; C7-C8-C9-C10 156°; N2 on C4 equatorial; C9 on C8 equatorial | 0.16
- 3: C1-N2-C4-C5 -171°; C7-C8-C9-C10 22°; N2 on C4 equatorial; C9 on C8 equatorial | 7.00
- 4: C1-N2-C4-C5 -57°; C7-C8-C9-C10 88°; N2 on C4 equatorial; C9 on C8 equatorial | 9.69
- 5: C1-N2-C4-C5 -179°; C7-C8-C9-C10 -157°; N2 on C4 equatorial; C9 on C8 equatorial | 10.08